Computed tautomers (gas phase, 298.15 K, ±2 kJ/mol)

tautomer A: tautomer B | ΔH (A to B) (kJ/mol) | ΔG (A to B) (kJ/mol)
C=C(O)NC(=C)C=CB(O)O: C=C(C=CB(O)O)NC(C)=O | -104.0 | -107.1
CC(=O)N=C(C)C=CB(O)O: C=C(C=CB(O)O)NC(C)=O | -11.9 | -9.9
C=C(C=CB(O)O)N=C(C)O: C=C(C=CB(O)O)NC(C)=O | -39.4 | -41.6
C=C(O)N=C(C)C=CB(O)O: C=C(C=CB(O)O)NC(C)=O | -81.0 | -83.9
CC=CC(C)=C1C=CC(=N)C=C1: C=C(C=CC)c1ccc(N)cc1 | -60.8 | -60.1
C=C(C=CCF)C(=N)O: C=C(C=CCF)C(N)=O | -49.9 | -51.9
C=C(C=CCc1ccccc1)C(=N)O: C=C(C=CCc1ccccc1)C(N)=O | -47.5 | -49.0
CC(C=CCl)=C1C=CC(=N)C=C1: C=C(C=CCl)c1ccc(N)cc1 | -63.3 | -62.2
C=C(CC=N)C(F)(F)F: C=C(C=CN)C(F)(F)F | -12.5 | -10.2
C=C(C=CN=C(C)O)N(C)C: C=C(C=CNC(C)=O)N(C)C | -71.2 | -71.2
C=C(O)N=CC=C(C)N(C)C: C=C(C=CNC(C)=O)N(C)C | -84.7 | -83.8
CC(=O)N=CC=C(C)N(C)C: C=C(C=CNC(C)=O)N(C)C | -16.6 | -12.6
C=C(O)N=CCC(=C)N(C)C: C=C(C=CNC(C)=O)N(C)C | -109.4 | -110.9